Calculated positions (Å), relaxed molecules. Atoms in no particular order

Br1: at (-2.854, 1.945, -0.347)
C2: at (0.901, -2.592, -2.059)
H3: at (1.650, 0.223, 1.590)
H4: at (1.951, -2.430, -1.858)
C5: at (-0.132, 1.434, 2.106)
H6: at (0.636, -3.442, -2.672)
H7: at (-1.081, -1.959, -1.761)
C8: at (-0.036, -1.775, -1.562)
C9: at (0.328, -0.631, -0.748)
O10: at (-2.601, -0.781, -0.530)
C11: at (0.059, 1.428, 0.613)
C12: at (1.236, 1.217, 1.520)
H13: at (1.956, 2.017, 1.597)
H14: at (-0.010, 2.395, 0.135)
C15: at (-0.478, 0.293, -0.181)
C16: at (-1.945, 0.193, -0.364)
H17: at (-0.622, 0.576, 2.542)
H18: at (-0.350, 2.379, 2.578)
H19: at (1.393, -0.487, -0.600)

Bonds of each atom but hydrogen, with their lengths:
Br1: C16 1.974
C2: H4 1.081, H6 1.081, C8 1.339
C5: C11 1.505, C12 1.504, H17 1.080, H18 1.079
C8: C2 1.339, H7 1.080, C9 1.450
C9: C8 1.450, C15 1.351, H19 1.085
O10: C16 1.186
C11: C5 1.505, C12 1.501, H14 1.081, C15 1.486
C12: H3 1.079, C5 1.504, C11 1.501, H13 1.079
C15: C9 1.351, C11 1.486, C16 1.482
C16: Br1 1.974, O10 1.186, C15 1.482

Double bonds: C2=C8, C9=C15, O10=C16

C9=C15 Z: C8 and C16 on the same side

SMILES: C=C/C=C(\C(=O)Br)C1CC1

Atoms in the order of the SMILES: C2, C8, C9, C15, C16, O10, Br1, C11, C12, C5

H1: at (-1.370, 0.383, -2.071)
H2: at (0.803, 3.533, -0.534)
C3: at (0.223, 3.071, -1.320)
H4: at (0.020, 0.448, -3.142)
O5: at (-0.008, 0.004, 0.163)
C6: at (0.158, 1.746, -1.444)
C7: at (0.551, -0.891, 0.983)
H8: at (-0.299, 3.724, -2.006)
C9: at (-1.063, -3.491, 3.185)
H10: at (-1.526, -1.522, 1.410)
H11: at (-1.152, 1.774, -3.142)
H12: at (1.479, 1.445, 0.227)
C13: at (0.933, 0.869, -0.516)
H14: at (1.641, 0.236, -1.054)
O15: at (1.737, -1.008, 1.163)
H16: at (0.934, -2.825, 2.714)
N17: at (-1.819, -4.168, 3.743)
C18: at (-0.490, -1.716, 1.644)
C19: at (-0.116, -2.665, 2.507)
C20: at (-0.635, 1.055, -2.512)

Bonds of each atom but hydrogen, with their lengths:
C3: H2 1.081, C6 1.332, H8 1.081
O5: C7 1.336, C13 1.447
C6: C3 1.332, C13 1.494, C20 1.499
C7: O5 1.336, O15 1.205, C18 1.484
C9: N17 1.158, C19 1.428
C13: O5 1.447, C6 1.494, H12 1.087, H14 1.092
O15: C7 1.205
N17: C9 1.158
C18: C7 1.484, H10 1.080, C19 1.336
C19: C9 1.428, H16 1.082, C18 1.336
C20: H1 1.089, H4 1.093, C6 1.499, H11 1.087

Double bonds: C3=C6, C7=O15, C18=C19
Triple bond: C9#N17

C18=C19 E: C7 and C9 on opposite sides

SMILES: C=C(C)COC(=O)/C=C/C#N

Atoms in the order of the SMILES: C3, C6, C20, C13, O5, C7, O15, C18, C19, C9, N17